Calculated conformers (isolated molecules, atoms numbered as in the SMILES, hydrogens last, ±0.1 kcal/mol)

C=CC/C=C\CC=C

conformer  shape                                                                       energy above the lowest (kcal/mol)
1          C1-C2-C3-C4 -11°; C2-C3-C4-C5 104°; C4-C5-C6-C7 104°; C5-C6-C7-C8 -11°      0.00
2          C1-C2-C3-C4 8°; C2-C3-C4-C5 -98°; C4-C5-C6-C7 112°; C5-C6-C7-C8 116°        0.03
3          C1-C2-C3-C4 -10°; C2-C3-C4-C5 106°; C4-C5-C6-C7 109°; C5-C6-C7-C8 117°      0.19
4          C1-C2-C3-C4 -116°; C2-C3-C4-C5 -114°; C4-C5-C6-C7 115°; C5-C6-C7-C8 115°    0.28
5          C1-C2-C3-C4 -115°; C2-C3-C4-C5 -110°; C4-C5-C6-C7 -109°; C5-C6-C7-C8 -116°  0.30

COC[C@@H]1CC[C@H]1C#N

conformer  shape                                energy above the lowest (kcal/mol)
1          C1-O2-C3-C4 180°; O2-C3-C4-C5 53°    0.00
2          C1-O2-C3-C4 -179°; O2-C3-C4-C5 -69°  1.36
3          C1-O2-C3-C4 -179°; O2-C3-C4-C5 51°   1.43
4          C1-O2-C3-C4 -179°; O2-C3-C4-C5 170°  1.55
5          C1-O2-C3-C4 69°; O2-C3-C4-C5 158°    1.85